Calculated conformers (gas phase, atoms numbered as in the SMILES, hydrogens last, ±0.1 kcal/mol)

c1cc2c(s1)[C@@H]1NCCC[C@@H]1OC2

conformer  shape                                  ΔE (kcal/mol)
1          C4 on C6 equatorial; O12 on C11 axial  0.00
2          C4 on C6 axial; O12 on C11 equatorial  1.97
3          differs in other angles                4.52
4          differs in other angles                5.31
5          differs in other angles                6.41

c1cc2c(s1)[C@@H]1NCCC[C@H]1OC2

conformer  shape                                       ΔE (kcal/mol)
1          C4 on C6 equatorial; O12 on C11 equatorial  0.00
2          C4 on C6 equatorial; O12 on C11 equatorial  0.81
3          differs in other angles                     6.36